**Bond dissociation enthalpy by substituent (calculated, isolated molecules, 298.15 K, machine-learned potential, ±1.9 kJ/mol)**

| substituent | molecule | product | bond dissociation enthalpy (kJ/mol) |
| --- | --- | --- | --- |
| isopropyl | CC(C)c1cc2cccc(Cl)c2[nH]1 | CC(C)c1cc2[c]ccc(Cl)c2[nH]1 + [H] | 471.8 |
| aminomethyl | NCc1cc2cccc(Cl)c2[nH]1 | NCc1cc2[c]ccc(Cl)c2[nH]1 + [H] | 475.0 |
| tert-butyl | CC(C)(C)c1cc2cccc(Cl)c2[nH]1 | CC(C)(C)c1cc2[c]ccc(Cl)c2[nH]1 + [H] | 475.1 |
| methyl | Cc1cc2cccc(Cl)c2[nH]1 | Cc1cc2[c]ccc(Cl)c2[nH]1 + [H] | 475.2 |
| acetamido | CC(=O)Nc1cc2cccc(Cl)c2[nH]1 | CC(=O)Nc1cc2[c]ccc(Cl)c2[nH]1 + [H] | 475.4 |
| hydroxymethyl | OCc1cc2cccc(Cl)c2[nH]1 | OCc1cc2[c]ccc(Cl)c2[nH]1 + [H] | 475.5 |
| H | Clc1cccc2cc[nH]c12 | Clc1cc[c]c2cc[nH]c12 + [H] | 475.6 |
| phenyl | Clc1cccc2cc(-c3ccccc3)[nH]c12 | Clc1cc[c]c2cc(-c3ccccc3)[nH]c12 + [H] | 475.8 |
| vinyl | C=Cc1cc2cccc(Cl)c2[nH]1 | C=Cc1cc2[c]ccc(Cl)c2[nH]1 + [H] | 475.9 |
| acetoxy | CC(=O)Oc1cc2cccc(Cl)c2[nH]1 | CC(=O)Oc1cc2[c]ccc(Cl)c2[nH]1 + [H] | 476.0 |
| carbamoyl | NC(=O)c1cc2cccc(Cl)c2[nH]1 | NC(=O)c1cc2[c]ccc(Cl)c2[nH]1 + [H] | 476.2 |
| acetyl | CC(=O)c1cc2cccc(Cl)c2[nH]1 | CC(=O)c1cc2[c]ccc(Cl)c2[nH]1 + [H] | 476.5 |
| ethynyl | C#Cc1cc2cccc(Cl)c2[nH]1 | C#Cc1cc2[c]ccc(Cl)c2[nH]1 + [H] | 476.5 |
| chloro | Clc1cc2cccc(Cl)c2[nH]1 | Clc1cc2[c]ccc(Cl)c2[nH]1 + [H] | 476.8 |
| bromo | Clc1cccc2cc(Br)[nH]c12 | Clc1cc[c]c2cc(Br)[nH]c12 + [H] | 476.8 |
| formyl | O=Cc1cc2cccc(Cl)c2[nH]1 | O=Cc1cc2[c]ccc(Cl)c2[nH]1 + [H] | 477.0 |
| carboxy | O=C(O)c1cc2cccc(Cl)c2[nH]1 | O=C(O)c1cc2[c]ccc(Cl)c2[nH]1 + [H] | 477.0 |
| methylsulfonyl | CS(=O)(=O)c1cc2cccc(Cl)c2[nH]1 | CS(=O)(=O)c1cc2[c]ccc(Cl)c2[nH]1 + [H] | 477.7 |
| cyano | N#Cc1cc2cccc(Cl)c2[nH]1 | N#Cc1cc2[c]ccc(Cl)c2[nH]1 + [H] | 478.0 |
| nitro | O=[N+]([O-])c1cc2cccc(Cl)c2[nH]1 | O=[N+]([O-])c1cc2[c]ccc(Cl)c2[nH]1 + [H] | 478.6 |

| substituent | molecule | product | bond dissociation enthalpy (kJ/mol) |
| --- | --- | --- | --- |
| silyl | [SiH3]CCCCl | [CH2]C[SiH3] + [CH2]Cl | 361.3 |
| dimethylphosphino | CP(C)CCCCl | [CH2]CP(C)C + [CH2]Cl | 364.8 |
| isopropyl | CC(C)CCCCl | [CH2]CC(C)C + [CH2]Cl | 370.0 |
| difluoromethyl | FC(F)CCCCl | [CH2]CC(F)F + [CH2]Cl | 370.6 |
| ethyl | CCCCCCl | [CH2]CCC + [CH2]Cl | 370.6 |
| methyl | CCCCCl | [CH2]CC + [CH2]Cl | 370.8 |
| dimethylamino | CN(C)CCCCl | [CH2]CN(C)C + [CH2]Cl | 372.3 |
| fluoromethyl | FCCCCCl | [CH2]CCF + [CH2]Cl | 372.7 |
| carboxymethyl | O=C(O)CCCCCl | [CH2]CCC(=O)O + [CH2]Cl | 372.8 |
| hydroxymethyl | OCCCCCl | [CH2]CCO + [CH2]Cl | 372.9 |
| chloromethyl | ClCCCCCl | [CH2]Cl + [CH2]CCCl | 373.7 |
| amino | NCCCCl | [CH2]CN + [CH2]Cl | 374.4 |
| fluoro | FCCCCl | [CH2]CF + [CH2]Cl | 375.5 |
| 4-cyanophenyl | N#Cc1ccc(CCCCl)cc1 | [CH2]Cc1ccc(C#N)cc1 + [CH2]Cl | 375.9 |
| 4-fluorophenyl | Fc1ccc(CCCCl)cc1 | [CH2]Cc1ccc(F)cc1 + [CH2]Cl | 376.6 |
| phenyl | ClCCCc1ccccc1 | [CH2]Cl + [CH2]Cc1ccccc1 | 376.9 |
| 4-methylphenyl | Cc1ccc(CCCCl)cc1 | [CH2]Cc1ccc(C)cc1 + [CH2]Cl | 377.1 |
| propynyl | CC#CCCCCl | [CH2]CC#CC + [CH2]Cl | 377.1 |
| phenoxy | ClCCCOc1ccccc1 | [CH2]Cl + [CH2]COc1ccccc1 | 377.3 |
| 4-aminophenyl | Nc1ccc(CCCCl)cc1 | [CH2]Cc1ccc(N)cc1 + [CH2]Cl | 377.4 |

| substituent | molecule | product | bond dissociation enthalpy (kJ/mol) |
| --- | --- | --- | --- |
| dimethylphosphino | CP(C)N1CCCO1 | CP(C)N1[CH]CCO1 + [H] | 378.7 |
| 4-pyridyl | c1cc(N2CCCO2)ccn1 | [CH]1CCON1c1ccncc1 + [H] | 387.4 |
| 4-aminophenyl | Nc1ccc(N2CCCO2)cc1 | Nc1ccc(N2[CH]CCO2)cc1 + [H] | 391.3 |
| H | C1CNOC1 | [CH]1CCON1 + [H] | 392.0 |
| mercapto | SN1CCCO1 | SN1[CH]CCO1 + [H] | 392.2 |
| chloromethyl | ClCN1CCCO1 | ClCN1[CH]CCO1 + [H] | 393.8 |
| benzyl | c1ccc(CN2CCCO2)cc1 | [CH]1CCON1Cc1ccccc1 + [H] | 394.2 |
| 2-hydroxyethyl | OCCN1CCCO1 | OCCN1[CH]CCO1 + [H] | 395.5 |
| methoxymethyl | COCN1CCCO1 | COCN1[CH]CCO1 + [H] | 395.9 |
| methylthio | CSN1CCCO1 | CSN1[CH]CCO1 + [H] | 396.6 |
| methoxycarbonyl | COC(=O)N1CCCO1 | COC(=O)N1[CH]CCO1 + [H] | 397.1 |
| cyclobutyl | C1CC(N2CCCO2)C1 | [CH]1CCON1C1CCC1 + [H] | 398.0 |
| methylsulfinyl | CS(=O)N1CCCO1 | CS(=O)N1[CH]CCO1 + [H] | 398.9 |
| carboxymethyl | O=C(O)CN1CCCO1 | O=C(O)CN1[CH]CCO1 + [H] | 399.1 |
| fluoromethyl | FCN1CCCO1 | FCN1[CH]CCO1 + [H] | 399.9 |
| 2-oxopropyl | CC(=O)CN1CCCO1 | CC(=O)CN1[CH]CCO1 + [H] | 402.7 |
| difluoromethyl | FC(F)N1CCCO1 | FC(F)N1[CH]CCO1 + [H] | 402.8 |
| ethynyl | C#CN1CCCO1 | C#CN1[CH]CCO1 + [H] | 404.0 |
| acetamido | CC(=O)NN1CCCO1 | CC(=O)NN1[CH]CCO1 + [H] | 408.3 |
| acetoxy | CC(=O)ON1CCCO1 | CC(=O)ON1[CH]CCO1 + [H] | 410.6 |